Bond lengths and angles of CC(=O)ONCCC#N (calculated, isolated molecules, atoms numbered as in the SMILES, hydrogens last)

| bond | length (Å) |
| --- | --- |
| C1-C2 | 1.493 |
| C2=O3 | 1.206 |
| C2-O4 | 1.355 |
| O4-N5 | 1.440 |
| N5-C6 | 1.454 |
| C6-C7 | 1.537 |
| C7-C8 | 1.462 |
| C8#N9 | 1.156 |

| angle | value (degrees) |
| --- | --- |
| C1-C2-O3 | 126.6 |
| C1-C2-O4 | 110.7 |
| O3-C2-O4 | 122.7 |
| C2-O4-N5 | 113.9 |
| O4-N5-C6 | 107.9 |
| N5-C6-C7 | 117.1 |
| C6-C7-C8 | 113.8 |
| C7-C8-N9 | 179.7 |